Computed conformers (gas phase, atoms numbered as in the SMILES, hydrogens last, machine-learned potential, ±0.1 kcal/mol)

**O=C(Nc1sncc1F)N[C@H]1CCCN[C@@H](Cl)N1**

conformer,shape,ΔE (kcal/mol)
1,O1-C2-N3-C4 1°; C2-N3-C4-S5 -2°; O1-C2-N10-C11 12°; C2-N10-C11-C12 76°,0.00
2,O1-C2-N3-C4 -2°; C2-N3-C4-S5 3°; O1-C2-N10-C11 -11°; C2-N10-C11-C12 68°,0.44
3,O1-C2-N3-C4 -1°; C2-N3-C4-S5 2°; O1-C2-N10-C11 -11°; C2-N10-C11-C12 77°,2.26
4,O1-C2-N3-C4 2°; C2-N3-C4-S5 -2°; O1-C2-N10-C11 12°; C2-N10-C11-C12 -65°,4.43
5,O1-C2-N3-C4 1°; C2-N3-C4-S5 -2°; O1-C2-N10-C11 9°; C2-N10-C11-C12 75°,4.56

**O=C(Nc1snnc1C(F)(F)F)c1nccc2nccnc12**

conformer,shape,ΔE (kcal/mol)
1,O1-C2-N3-C4 -1°; C2-N3-C4-S5 1°; N7-C8-C9-F10 -79°; O1-C2-C13-N14 1°; hydrogen bond N3-H···N21 1.86 Å,0.00
2,O1-C2-N3-C4 0°; C2-N3-C4-S5 2°; N7-C8-C9-F10 -58°; O1-C2-C13-N14 166°,0.63
3,O1-C2-N3-C4 0°; C2-N3-C4-S5 0°; N7-C8-C9-F10 -61°; O1-C2-C13-N14 179°,0.67

**O=C(Nc1snnc1O[C@H]1CCC[C@@H]2NCN[C@H]21)c1ncno1**

conformer,shape,ΔE (kcal/mol)
1,O1-C2-N3-C4 -1°; C2-N3-C4-S5 -1°; N7-C8-O9-C10 -39°; C8-O9-C10-C11 161°; O1-C2-C19-N20 179°; O9 on C10 axial; N15 on C14 equatorial; N17 on C18 equatorial,0.00
2,O1-C2-N3-C4 0°; C2-N3-C4-S5 0°; N7-C8-O9-C10 26°; C8-O9-C10-C11 146°; O1-C2-C19-N20 -179°; O9 on C10 axial; N15 on C14 equatorial; N17 on C18 equatorial; hydrogen bond N17-H···N7 2.23 Å,1.17
3,O1-C2-N3-C4 -1°; C2-N3-C4-S5 0°; N7-C8-O9-C10 -45°; C8-O9-C10-C11 134°; O1-C2-C19-N20 177°; O9 on C10 axial; N15 on C14 equatorial; N17 on C18 equatorial,1.25
4,O1-C2-N3-C4 0°; C2-N3-C4-S5 -2°; N7-C8-O9-C10 -16°; C8-O9-C10-C11 87°; O1-C2-C19-N20 -179°; O9 on C10 axial; N15 on C14 equatorial; N17 on C18 equatorial,1.86
5,O1-C2-N3-C4 0°; C2-N3-C4-S5 0°; N7-C8-O9-C10 -36°; C8-O9-C10-C11 154°; O1-C2-C19-N20 178°; O9 on C10 axial; N15 on C14 equatorial; N17 on C18 equatorial,2.09

**O=C(O)C#CC1CCSCC1**

conformer,shape,ΔE (kcal/mol)
1,O1-C2-O3-H12 0°; C5 on C6 axial,0.00
2,O1-C2-O3-H12 0°; C5 on C6 equatorial,0.28
3,O1-C2-O3-H12 -180°; C5 on C6 axial,2.87
4,O1-C2-O3-H12 180°; C5 on C6 equatorial,3.13
5,O1-C2-O3-H12 0°,5.07

**O=C(O)C#Cc1nnon1**

conformer,shape,ΔE (kcal/mol)
1,O1-C2-O3-H11 0°,0.00
2,O1-C2-O3-H11 180°,2.89

**O=C(O)/C(=N/[C@H]1CC[C@H](F)C1)C(F)(F)c1ncno1**

conformer,shape,ΔE (kcal/mol)
1,O1-C2-O3-H20 179°; O1-C2-C4-N5 -178°; C4-N5-C6-C7 165°; C2-C4-C12-F13 68°; C4-C12-C15-N16 -45°; hydrogen bond O3-H···N5 1.99 Å,0.00
2,O1-C2-O3-H20 177°; O1-C2-C4-N5 -174°; C4-N5-C6-C7 90°; C2-C4-C12-F13 178°; C4-C12-C15-N16 -39°; hydrogen bond O3-H···N5 1.99 Å,0.55
3,O1-C2-O3-H20 178°; O1-C2-C4-N5 -176°; C4-N5-C6-C7 105°; C2-C4-C12-F13 135°; C4-C12-C15-N16 -112°; hydrogen bond O3-H···N5 1.97 Å,1.19
4,O1-C2-O3-H20 180°; O1-C2-C4-N5 -180°; C4-N5-C6-C7 122°; C2-C4-C12-F13 -122°; C4-C12-C15-N16 96°; hydrogen bond O3-H···N5 1.97 Å,1.28
5,O1-C2-O3-H20 -178°; O1-C2-C4-N5 175°; C4-N5-C6-C7 165°; C2-C4-C12-F13 -66°; C4-C12-C15-N16 -145°; hydrogen bond O3-H···N5 2.00 Å,1.44